One bond to hydrogen stretched or pressed, computed positions (pm) and forces (nN, ±0.014). Atoms in the order of the SMILES, hydrogens last

molecule,bond,relaxed length (pm),length (pm),"force on H, away from its neighbour (nN)",energy above the relaxed shape (zJ)
C=C/C=C(/C(=O)N(C)C)c1cccs1,C1–H16,107.9,94.9,10.935,63

C=C/C=C(/C(=O)N(C)C)c1cccs1:

atom,x (pm),y (pm),z (pm),Fx (nN),Fy (nN),Fz (nN)
C1,-350.2,0.9,-137.1,8.661,5.961,1.418
C2,-233.1,-54.0,-102.1,0.116,0.241,-0.003
C3,-112.4,24.4,-85.1,0.075,-0.098,0.035
C4,7.0,-20.0,-39.8,-0.038,0.028,-0.016
C5,127.6,67.9,-54.5,-0.073,0.009,0.044
O6,223.6,25.8,-117.8,0.060,-0.011,-0.034
N7,123.8,192.9,-1.4,0.014,-0.013,-0.040
C8,235.9,281.5,-25.9,0.034,-0.044,0.035
C9,30.5,237.2,100.0,0.030,0.021,-0.011
C10,31.0,-154.8,11.8,0.006,0.015,-0.015
C11,-51.1,-227.5,94.9,-0.017,0.033,0.030
C12,2.1,-354.3,128.8,0.046,0.014,-0.042
C13,124.1,-375.7,70.6,-0.051,0.037,-0.003
S14,175.2,-242.8,-23.9,-0.022,-0.028,0.026
H15,-359.8,107.7,-151.9,0.149,0.019,0.034
H16,-427.8,-52.2,-149.9,-8.937,-6.128,-1.470
H17,-226.0,-161.0,-87.8,-0.011,-0.030,0.001
H18,-118.4,128.2,-116.1,-0.016,0.007,-0.001
H19,198.7,381.9,-45.8,-0.023,0.042,-0.002
H20,302.1,285.2,60.8,-0.015,0.003,-0.015
H21,291.8,245.0,-111.3,-0.003,-0.003,-0.007
H22,-37.0,157.1,127.4,-0.020,-0.028,0.006
H23,-28.0,322.2,64.3,-0.010,0.010,0.004
H24,85.7,268.5,188.7,0.001,0.010,0.020
H25,-144.7,-188.9,132.5,0.026,-0.020,-0.015
H26,-47.0,-425.4,193.4,-0.004,-0.020,0.018
H27,186.7,-462.9,78.9,0.020,-0.027,0.006